Conformers, calculated (gas phase, atoms numbered as in the SMILES, hydrogens last, machine-learned potential, ±0.4 kJ/mol)

N[C@H]1C[C@@H](Br)NCO[C@]1(O/C(CCO)=N/O)S[C@@H]1C[C@@H]1Cl

| conformer | shape | relative energy (kJ/mol) |
| --- | --- | --- |
| 1 | H22-N1-C2-C3 -58°; O8-C9-O10-C11 -39°; C9-O10-C11-C12 166°; O10-C11-C12-C13 -92°; C11-C12-C13-O14 61° | 0.0 |
| 2 | H22-N1-C2-C3 -82°; O8-C9-O10-C11 180°; C9-O10-C11-C12 -179°; O10-C11-C12-C13 -66°; C11-C12-C13-O14 -77°; hydrogen bond N1-H···N15 2.07 Å | 2.4 |
| 3 | H22-N1-C2-C3 59°; O8-C9-O10-C11 -27°; C9-O10-C11-C12 -61°; O10-C11-C12-C13 -63°; C11-C12-C13-O14 164° | 12.1 |
| 4 | H22-N1-C2-C3 178°; O8-C9-O10-C11 45°; C9-O10-C11-C12 -129°; O10-C11-C12-C13 91°; C11-C12-C13-O14 74°; hydrogen bond O14-H···O16 2.09 Å | 14.7 |
| 5 | H22-N1-C2-C3 158°; O8-C9-O10-C11 173°; C9-O10-C11-C12 -169°; O10-C11-C12-C13 80°; C11-C12-C13-O14 47° | 16.2 |

N[C@H]1C[C@H](C(=O)CO)CO1

| conformer | shape | relative energy (kJ/mol) |
| --- | --- | --- |
| 1 | H11-N1-C2-C3 179°; C3-C4-C5-O6 -39°; C4-C5-C7-O8 177°; C5-C7-O8-H19 1°; hydrogen bond O8-H···O6 2.03 Å | 0.0 |
| 2 | H11-N1-C2-C3 178°; C3-C4-C5-O6 -66°; C4-C5-C7-O8 -177°; C5-C7-O8-H19 -1°; hydrogen bond O8-H···O6 2.03 Å | 0.4 |
| 3 | H11-N1-C2-C3 178°; C3-C4-C5-O6 -75°; C4-C5-C7-O8 -175°; C5-C7-O8-H19 -3°; hydrogen bond O8-H···O6 2.03 Å | 0.5 |
| 4 | H11-N1-C2-C3 180°; C3-C4-C5-O6 -17°; C4-C5-C7-O8 175°; C5-C7-O8-H19 3°; hydrogen bond O8-H···O6 2.03 Å | 1.4 |
| 5 | H11-N1-C2-C3 -177°; C3-C4-C5-O6 124°; C4-C5-C7-O8 179°; C5-C7-O8-H19 1°; hydrogen bond O8-H···O6 2.00 Å | 4.3 |

N[C@H]1C[C@@H](C(=O)CO)CO1

| conformer | shape | relative energy (kJ/mol) |
| --- | --- | --- |
| 1 | H11-N1-C2-C3 -49°; C3-C4-C5-O6 68°; C4-C5-C7-O8 177°; C5-C7-O8-H19 2°; hydrogen bond N1-H···O6 2.29 Å; hydrogen bond O8-H···O6 2.04 Å | 0.0 |
| 2 | H11-N1-C2-C3 -177°; C3-C4-C5-O6 51°; C4-C5-C7-O8 -178°; C5-C7-O8-H19 -1°; hydrogen bond O8-H···O6 2.04 Å | 4.1 |
| 3 | H11-N1-C2-C3 -63°; C3-C4-C5-O6 101°; C4-C5-C7-O8 175°; C5-C7-O8-H19 4°; hydrogen bond O8-H···O6 2.03 Å | 5.0 |
| 4 | H11-N1-C2-C3 179°; C3-C4-C5-O6 -117°; C4-C5-C7-O8 179°; C5-C7-O8-H19 2°; hydrogen bond O8-H···O6 1.99 Å | 6.3 |
| 5 | H11-N1-C2-C3 76°; C3-C4-C5-O6 149°; C4-C5-C7-O8 -170°; C5-C7-O8-H19 -6°; hydrogen bond O8-H···O6 1.99 Å | 11.5 |

N[C@H]1C[C@H](C(F)(F)F)[C@H]2[C@@H]3CN[C@@H]3[C@]2(CCO)C1

| conformer | shape | relative energy (kJ/mol) |
| --- | --- | --- |
| 1 | H19-N1-C2-C3 43°; C3-C4-C5-F6 180°; C13-C14-C15-C16 -83°; C14-C15-C16-O17 -79°; C15-C16-O17-H35 -18°; N1 on C2 axial; C5 on C4 equatorial; C10 on C9 equatorial; C13 on C14 equatorial; C15 on C14 axial; hydrogen bond O17-H···N1 2.02 Å | 0.0 |
| 2 | H19-N1-C2-C3 77°; C3-C4-C5-F6 180°; C13-C14-C15-C16 -78°; C14-C15-C16-O17 -79°; C15-C16-O17-H35 -179°; N1 on C2 axial; C5 on C4 equatorial; C10 on C9 equatorial; C13 on C14 equatorial; C15 on C14 axial; hydrogen bond N1-H···O17 2.26 Å | 2.6 |
| 3 | H19-N1-C2-C3 59°; C3-C4-C5-F6 59°; C13-C14-C15-C16 -88°; C14-C15-C16-O17 58°; C15-C16-O17-H35 178°; N1 on C2 axial; C5 on C4 equatorial; C10 on C9 equatorial; C13 on C14 equatorial; C15 on C14 axial | 5.1 |
| 4 | H19-N1-C2-C3 60°; C3-C4-C5-F6 -61°; C13-C14-C15-C16 -82°; C14-C15-C16-O17 68°; C15-C16-O17-H35 69°; N1 on C2 axial; C5 on C4 equatorial; C10 on C9 equatorial; C13 on C14 equatorial; C15 on C14 axial | 8.4 |
| 5 | H19-N1-C2-C3 -178°; C3-C4-C5-F6 -56°; C13-C14-C15-C16 -78°; C14-C15-C16-O17 173°; C15-C16-O17-H35 174° | 12.1 |

N[C@H]1C[C@@H](C(F)(F)F)[C@H]2[C@H]3CN[C@H]3[C@]2(CCO)C1

| conformer | shape | relative energy (kJ/mol) |
| --- | --- | --- |
| 1 | H19-N1-C2-C3 174°; C3-C4-C5-F6 -59°; C13-C14-C15-C16 -77°; C14-C15-C16-O17 52°; C15-C16-O17-H35 34°; hydrogen bond O17-H···N12 1.90 Å | 0.0 |
| 2 | H19-N1-C2-C3 54°; C3-C4-C5-F6 -61°; C13-C14-C15-C16 -67°; C14-C15-C16-O17 105°; C15-C16-O17-H35 -44°; hydrogen bond O17-H···N12 1.88 Å | 2.1 |
| 3 | H19-N1-C2-C3 -178°; C3-C4-C5-F6 -179°; C13-C14-C15-C16 -66°; C14-C15-C16-O17 103°; C15-C16-O17-H35 -43°; hydrogen bond O17-H···N12 1.87 Å | 2.4 |
| 4 | H19-N1-C2-C3 175°; C3-C4-C5-F6 -60°; C13-C14-C15-C16 -67°; C14-C15-C16-O17 103°; C15-C16-O17-H35 -42°; hydrogen bond O17-H···N12 1.87 Å | 4.1 |
| 5 | H19-N1-C2-C3 49°; C3-C4-C5-F6 -59°; C13-C14-C15-C16 -81°; C14-C15-C16-O17 -93°; C15-C16-O17-H35 14°; hydrogen bond O17-H···N1 2.06 Å | 5.6 |

N[C@H]1C[C@H](C(F)(F)F)C[C@H]2CCC[C@H]21

| conformer | shape | relative energy (kJ/mol) |
| --- | --- | --- |
| 1 | H15-N1-C2-C3 61°; C3-C4-C5-F6 -61°; N1 on C2 axial; C5 on C4 equatorial; C11 on C10 axial; C13 on C14 equatorial | 0.0 |
| 2 | H15-N1-C2-C3 60°; C3-C4-C5-F6 -64°; N1 on C2 equatorial; C5 on C4 axial; C11 on C10 equatorial; C13 on C14 axial | 3.9 |
| 3 | H15-N1-C2-C3 -55°; C3-C4-C5-F6 179°; N1 on C2 axial; C5 on C4 equatorial; C11 on C10 axial; C13 on C14 equatorial | 6.6 |
| 4 | H15-N1-C2-C3 173°; C3-C4-C5-F6 175° | 9.0 |
| 5 | H15-N1-C2-C3 177°; C3-C4-C5-F6 53° | 11.2 |